**Conformers, calculated (gas phase, atoms numbered as in the SMILES, hydrogens last, machine-learned potential, ±0.4 kJ/mol)**

CC(=O)[C@H]1C[C@@H]2SCCCC[C@@]2(C)CCS1:

conformer: shape | relative energy (kJ/mol)
1: C1-C2-C4-C5 152° | 0.00
2: C1-C2-C4-C5 168° | 2.02
3: C1-C2-C4-C5 -84° | 2.17
4: C1-C2-C4-C5 76° | 4.28
5: C1-C2-C4-C5 -54° | 5.20

COCNS(=O)(=O)c1cccc(C(C)C)c1:

1: C1-O2-C3-N4 70°; O2-C3-N4-S5 -126°; C3-N4-S5-O6 176°; N4-S5-C8-C9 -83°; C11-C12-C13-C14 -115° | 0.00
2: C1-O2-C3-N4 -179°; O2-C3-N4-S5 79°; C3-N4-S5-O6 174°; N4-S5-C8-C9 -85°; C11-C12-C13-C14 -116° | 0.05
3: C1-O2-C3-N4 -69°; O2-C3-N4-S5 125°; C3-N4-S5-O6 -43°; N4-S5-C8-C9 -91°; C11-C12-C13-C14 -115° | 0.44
4: C1-O2-C3-N4 70°; O2-C3-N4-S5 -125°; C3-N4-S5-O6 44°; N4-S5-C8-C9 -84°; C11-C12-C13-C14 -61° | 0.79
5: C1-O2-C3-N4 179°; O2-C3-N4-S5 -79°; C3-N4-S5-O6 -44°; N4-S5-C8-C9 -93°; C11-C12-C13-C14 -117° | 1.96

CC(=O)Oc1cccc(CCCN)c1:

1: C1-C2-O4-C5 -178°; C2-O4-C5-C6 -124°; C8-C9-C10-C11 84°; C9-C10-C11-C12 54°; C10-C11-C12-N13 57° | 0.00
2: C1-C2-O4-C5 -178°; C2-O4-C5-C6 -119°; C8-C9-C10-C11 119°; C9-C10-C11-C12 -55°; C10-C11-C12-N13 -58° | 7.10
3: C1-C2-O4-C5 -179°; C2-O4-C5-C6 -117°; C8-C9-C10-C11 93°; C9-C10-C11-C12 179°; C10-C11-C12-N13 -180° | 8.10
4: C1-C2-O4-C5 -179°; C2-O4-C5-C6 -62°; C8-C9-C10-C11 -111°; C9-C10-C11-C12 58°; C10-C11-C12-N13 61° | 8.51
5: C1-C2-O4-C5 180°; C2-O4-C5-C6 -62°; C8-C9-C10-C11 -88°; C9-C10-C11-C12 179°; C10-C11-C12-N13 -65° | 8.82

C/N=C(/CN(C)C)[N+](=O)[O-]:

1: N2-C3-C4-N5 131°; C3-C4-N5-C6 -70°; N2-C3-N8-O9 -64° | 0.00
2: N2-C3-C4-N5 -114°; C3-C4-N5-C6 54°; N2-C3-N8-O9 -119° | 8.46
3: N2-C3-C4-N5 3°; C3-C4-N5-C6 -167°; N2-C3-N8-O9 -80° | 12.82
4: N2-C3-C4-N5 -1°; C3-C4-N5-C6 -72°; N2-C3-N8-O9 105° | 13.24

C/N=C(\CN(C)C)[N+](=O)[O-]:

1: N2-C3-C4-N5 -125°; C3-C4-N5-C6 -166°; N2-C3-N8-O9 -125° | 0.00
2: N2-C3-C4-N5 61°; C3-C4-N5-C6 68°; N2-C3-N8-O9 -144° | 1.93
3: N2-C3-C4-N5 -63°; C3-C4-N5-C6 172°; N2-C3-N8-O9 44° | 2.11
4: N2-C3-C4-N5 -96°; C3-C4-N5-C6 -66°; N2-C3-N8-O9 39° | 4.81

CC(=O)C[C@](C)(CCl)[C@]12NCC[C@H]1[C@](F)(S)CN2:

1: C1-C2-C4-C5 174°; C2-C4-C5-C6 -49°; C4-C5-C7-Cl8 -54°; C4-C5-C9-N10 168°; C13-C14-S16-H35 -166°; hydrogen bond N18-H···O3 1.92 Å | 0.00
2: C1-C2-C4-C5 -101°; C2-C4-C5-C6 -180°; C4-C5-C7-Cl8 61°; C4-C5-C9-N10 -49°; C13-C14-S16-H35 -79°; hydrogen bond N18-H···O3 2.05 Å | 0.63
3: C1-C2-C4-C5 -176°; C2-C4-C5-C6 58°; C4-C5-C7-Cl8 -180°; C4-C5-C9-N10 64°; C13-C14-S16-H35 -175° | 4.85
4: C1-C2-C4-C5 167°; C2-C4-C5-C6 65°; C4-C5-C7-Cl8 -51°; C4-C5-C9-N10 171°; C13-C14-S16-H35 -174° | 5.07
5: C1-C2-C4-C5 85°; C2-C4-C5-C6 -78°; C4-C5-C7-Cl8 58°; C4-C5-C9-N10 170°; C13-C14-S16-H35 -62° | 10.57